Dissociation curves, calculated (isolated molecules, molecules kept rigid in the shapes that they have in contact, zero with the same shapes far apart, machine-learned potential, ±0.004 eV)

chloride, [Cl-] and methanethiol, CS, Cl···H

distance (Å)	interaction energy (eV)
1.76	-0.399
1.96	-0.568
2.16	-0.608
2.36	-0.585
2.56	-0.537
2.86	-0.451
3.16	-0.372
3.66	-0.269
4.16	-0.199
5.16	-0.119
6.16	-0.075
8.16	-0.041

pyridine, c1ccncc1 and N-methylacetamide, CNC(C)=O, N···H

distance (Å)	interaction energy (eV)
1.60	-0.144
1.80	-0.355
2.00	-0.402
2.20	-0.378
2.40	-0.328
2.70	-0.247
3.00	-0.181
3.50	-0.107
4.00	-0.064
5.00	-0.026
6.00	-0.012
8.00	-0.003

ClN1C=CCC1 and dimethyl sulfide, CSC, C···S

distance (Å)	interaction energy (eV)
3.32	-0.102
3.52	-0.195
3.72	-0.217
3.92	-0.206
4.12	-0.181
4.42	-0.140
4.72	-0.104
5.22	-0.063
5.72	-0.039
6.72	-0.017
7.72	-0.009
9.72	-0.003

N#C[C@@H](N)CCl and ammonia, N, H···N

distance (Å)	interaction energy (eV)
1.80	-0.205
2.00	-0.313
2.20	-0.338
2.40	-0.323
2.60	-0.291
2.90	-0.235
3.20	-0.183
3.70	-0.118
4.20	-0.074
5.20	-0.031
6.20	-0.013
8.20	-0.003

guanidinium, NC(N)=[NH2+] and benzonitrile, N#Cc1ccccc1, H···N

distance (Å)	interaction energy (eV)
1.66	-0.815
1.86	-0.981
2.06	-1.020
2.26	-0.996
2.46	-0.939
2.76	-0.832
3.06	-0.722
3.56	-0.565
4.06	-0.447
5.06	-0.298
6.06	-0.212
8.06	-0.126

chlorobenzene, Clc1ccccc1 and butane, CCCC, C···C

distance (Å)	interaction energy (eV)
3.08	-0.055
3.28	-0.116
3.48	-0.130
3.68	-0.122
3.88	-0.106
4.18	-0.080
4.48	-0.059
4.98	-0.034
5.48	-0.020
6.48	-0.008
7.48	-0.004
9.48	-0.001